Calculated reaction enthalpies from bond strengths (isolated molecules, 298.15 K, bond dissociation enthalpies in kcal/mol, ±0.5 kcal/mol)

Nc1ccnn1B(O)O + hydrogen sulfide (S) -> NS + OB(O)n1cccn1; broken N-C in Nc1ccnn1B(O)O 112.0, S-H in hydrogen sulfide (S) 90.9; formed N-S in NS 66.6, C-H in OB(O)n1cccn1 120.2; ΔH 202.9 - 186.8 = 16.1 kcal/mol

Nc1ccnnc1 + hydrogen peroxide (OO) -> water (O) + ONc1ccnnc1; broken H-N in Nc1ccnnc1 95.9, O-O in hydrogen peroxide (OO) 50.1; formed H-O in water (O) 118.6, N-O in ONc1ccnnc1 54.0; ΔH 146.0 - 172.6 = -26.6 kcal/mol

Nc1ccnnc1Br + methane (C) -> methylamine (CN) + Brc1cccnn1; broken N-C in Nc1ccnnc1Br 108.7, C-H in methane (C) 104.7; formed N-C in methylamine (CN) 84.2, C-H in Brc1cccnn1 112.5; ΔH 213.4 - 196.7 = 16.7 kcal/mol